**Calculated reaction enthalpies from bond strengths (gas phase, 298.15 K, bond dissociation enthalpies in kJ/mol, from a machine-learned potential, ±2 kJ/mol)**

CC1CCCCO1 + hydrogen fluoride (F) -> CC1CCC(F)CO1 + hydrogen ([H][H]): ΔH 73.2 kJ/mol
  broken: C-H in CC1CCCCO1 419.9, F-H in hydrogen fluoride (F) 570.3
  formed: C-F in CC1CCC(F)CO1 481.6, H-H in hydrogen ([H][H]) 435.4

CCC1CCCC(C)O1 + chloromethane (CCl) -> ethane (CC) + CC1CCCC(CCl)O1: ΔH -4.5 kJ/mol
  broken: C-C in CCC1CCCC(C)O1 379.8, C-Cl in chloromethane (CCl) 349.7
  formed: C-C in ethane (CC) 376.5, C-Cl in CC1CCCC(CCl)O1 357.5